Computed interaction energies (gas phase, molecules kept rigid in the shapes that they have in contact, zero with the same shapes far apart, ±0.1 kcal/mol):

C=CCC=S and methylamine (CN), S···N:

distance (Å): interaction energy (kcal/mol)
3.16: -2.2
3.36: -4.0
3.56: -4.4
3.76: -4.2
3.96: -3.7
4.26: -2.8
4.56: -2.1
5.06: -1.3
5.56: -0.8
6.56: -0.3
7.56: -0.2
9.56: -0.1

NC[C@@H](Br)CO and formaldehyde (C=O), H···O:

1.79: -3.5
1.99: -6.2
2.19: -6.8
2.39: -6.5
2.59: -5.8
2.89: -4.6
3.19: -3.5
3.69: -2.3
4.19: -1.5
5.19: -0.8
6.19: -0.4
8.19: -0.2

OC(O)CF and c1cnc[nH]1, H···N:

1.47: -5.1
1.67: -10.5
1.87: -11.7
2.07: -11.1
2.27: -9.7
2.57: -7.6
2.87: -5.7
3.37: -3.6
3.87: -2.3
4.87: -1.1
5.87: -0.5
7.87: -0.2

CCC(=O)CF and ethanol (CCO), O···H:

1.54: -2.3
1.74: -5.9
1.94: -6.7
2.14: -6.3
2.34: -5.4
2.64: -4.1
2.94: -3.0
3.44: -1.8
3.94: -1.1
4.94: -0.5
5.94: -0.2
7.94: -0.1

CCP and ethylene (C=C), P···C:

4.06: -0.6
4.26: -1.5
4.46: -1.7
4.66: -1.6
4.86: -1.4
5.16: -1.0
5.46: -0.7
5.96: -0.4
6.46: -0.2
7.46: -0.1
8.46: 0.0
10.46: 0.0

OC/C=C/Br and ethylene oxide (C1CO1), H···O:

1.50: -2.7
1.70: -7.2
1.90: -8.2
2.10: -7.7
2.30: -6.7
2.60: -5.1
2.90: -3.8
3.40: -2.4
3.90: -1.6
4.90: -0.7
5.90: -0.4
7.90: -0.2